Computed acidities (gas phase, 298.15 K, machine-learned potential, ±1.9 kJ/mol):

O=C(O)C1C2C=CC21:

ion formed: atom, deprotonation enthalpy (kJ/mol)
O=C([O-])C1C2C=CC21: O, 1431.2
O=C(O)[C-]1C2C=CC12: C, 1573.2

O=CC1C2C=CC12:

O=C[C-]1C2C=CC12: C, 1557.5